Calculated electron affinities of radicals (isolated molecules, 298.15 K, from a machine-learned potential, ±2 kJ/mol):

radical: anion | electron affinity (kJ/mol)
[CH2]C(=O)OC(CC(=O)O)Cc1ccc(F)cc1: [CH2-]C(=O)OC(CC(=O)O)Cc1ccc(F)cc1 | 205
CC(=O)OC([CH]C(=O)O)CC1CC1: CC(=O)OC([CH-]C(=O)O)CC1CC1 | 221
[CH2]C(=O)OC(CC#N)c1ccco1: [CH2-]C(=O)OC(CC#N)c1ccco1 | 222
CC(=O)OC([CH]C(=O)O)CP(C)C: CC(=O)OC([CH-]C(=O)O)CP(C)C | 229
CC(=O)OC([CH]C(=O)O)Cc1ccc(F)cc1: CC(=O)OC([CH-]C(=O)O)Cc1ccc(F)cc1 | 235
[CH2]C(=O)OC(CC(=O)O)CC1CC1: [CH2-]C(=O)OC(CC(=O)O)CC1CC1 | 253
[CH2]C(=O)OC(CC(=O)O)CP(C)C: [CH2-]C(=O)OC(CC(=O)O)CP(C)C | 257
CC(=O)OC(CC([O])=O)CP(C)C: CC(=O)OC(CC(=O)[O-])CP(C)C | 353
CC(=O)OC(CC([O])=O)CC1CC1: CC(=O)OC(CC(=O)[O-])CC1CC1 | 355
CC(=O)OC(CC([O])=O)Cc1ccc(F)cc1: CC(=O)OC(CC(=O)[O-])Cc1ccc(F)cc1 | 371